Calculated conformers of NC[C@@]1(CF)C[C@@H](NN)CC[C@H]2NCC[C@@]2(Cl)[C@@H]1F (gas phase, atoms numbered as in the SMILES, hydrogens last, machine-learned potential, ±0.4 kJ/mol)

{"conformer": "1", "shape": "H20-N1-C2-C3 -162°; N1-C2-C3-C4 44°; C2-C3-C4-F5 56°; C6-C7-N8-N9 -168°; C7-N8-N9-H30 88°", "delta_e_kj_per_mol": 0.0}
{"conformer": "2", "shape": "H20-N1-C2-C3 -61°; N1-C2-C3-C4 52°; C2-C3-C4-F5 54°; C6-C7-N8-N9 -71°; C7-N8-N9-H30 -28°", "delta_e_kj_per_mol": 4.1}
{"conformer": "3", "shape": "H20-N1-C2-C3 -91°; N1-C2-C3-C4 35°; C2-C3-C4-F5 51°; C6-C7-N8-N9 -168°; C7-N8-N9-H30 87°", "delta_e_kj_per_mol": 8.3}
{"conformer": "4", "shape": "H20-N1-C2-C3 52°; N1-C2-C3-C4 46°; C2-C3-C4-F5 146°; C6-C7-N8-N9 -167°; C7-N8-N9-H30 -86°", "delta_e_kj_per_mol": 9.2}
{"conformer": "5", "shape": "H20-N1-C2-C3 70°; N1-C2-C3-C4 71°; C2-C3-C4-F5 -67°; C6-C7-N8-N9 -73°; C7-N8-N9-H30 158°", "delta_e_kj_per_mol": 14.3}